# Geometry and vibrations, computed (isolated molecules, Å, at the energy minimum)

## Cc1ccc(/C(=C\P(C)C)CN)nc1CO, C12H19N2OP

Harmonic vibrations (cm^-1): 22, 65, 79, 88, 90, 102, 125, 143, 173, 180, 200, 209, 217, 222, 240, 259, 276, 302, 333, 359, 365, 438, 456, 465, 501, 508, 571, 607, 666, 675, 684, 721, 779, 786, 800, 830, 835, 857, 877, 897, 914, 931, 944, 966, 977, 1014, 1021, 1066, 1093, 1103, 1120, 1155, 1176, 1199, 1241, 1256, 1272, 1297, 1308, 1325, 1341, 1362, 1370, 1392, 1420, 1428, 1450, 1464, 1467, 1476, 1482, 1492, 1494, 1503, 1508, 1510, 1603, 1632, 1649, 1670, 2981, 3024, 3033, 3036, 3036, 3052, 3098, 3100, 3106, 3112, 3118, 3125, 3129, 3151, 3176, 3211, 3496, 3577, 3671
Zero-point energy: 8.017 eV
Entropy at 298.15 K (vibrations below 60 cm^-1 counted as 60): 570.2 J/(mol K)
Rotational constants (GHz): 0.574, 0.394, 0.251

35
Cc1ccc(/C(=C\P(C)C)CN)nc1CO C12H19N2OP
H 1.8457 -0.4900 3.4147
H -2.7192 0.3146 2.1326
C 0.1365 0.8096 2.0703
H 1.2776 -2.8457 1.7760
C 1.7981 -0.9782 2.4428
H 2.8192 -1.0031 2.0598
H 2.4872 -2.3470 -2.2556
H 1.0438 -0.2953 -4.6592
C 0.8829 -0.9808 -2.6281
N 0.0288 0.1485 -0.6866
H -1.8310 2.2147 3.6163
C 1.7923 -1.6417 -1.8182
C 1.8242 -1.3949 -0.4506
H -3.3996 1.4132 0.9110
C -2.5310 0.8130 1.1815
H -0.7168 3.5000 3.1028
H -0.4050 1.2819 -3.5740
H 2.5544 -1.8963 0.1665
H -2.3677 0.0739 0.4018
C 0.9179 -0.4880 0.0973
O -1.7400 1.6119 -2.0376
H 0.4328 -2.3537 3.0623
H -1.2664 1.7806 -1.2099
H -2.3874 3.5142 2.5457
C 0.0195 -0.0724 -1.9938
C 0.9076 -0.1597 1.5351
H -0.1703 -1.5393 -4.4188
C -1.5456 2.8664 2.7888
H 0.2585 0.9689 3.1401
C 0.8217 -1.2100 -4.1083
C -0.9652 0.7352 -2.8047
P -1.0655 1.9220 1.2833
H 1.5403 -1.9692 -4.4092
H -1.6401 0.0562 -3.3336
N 1.3617 -2.3594 2.6595

## C[Si](C)(C)c1cc(Cl)c([N+](=O)[O-])c(Br)c1, C9H11BrClNO2Si

Harmonic vibrations (cm^-1): 14, 39, 50, 79, 80, 128, 151, 158, 159, 170, 174, 185, 188, 195, 199, 234, 257, 281, 325, 416, 441, 460, 508, 524, 611, 637, 679, 705, 708, 741, 754, 775, 775, 780, 812, 858, 865, 869, 888, 899, 924, 1081, 1164, 1206, 1238, 1292, 1292, 1295, 1300, 1386, 1402, 1457, 1458, 1460, 1469, 1471, 1476, 1477, 1589, 1606, 1611, 3028, 3028, 3029, 3110, 3111, 3112, 3114, 3116, 3117, 3182, 3196
Zero-point energy: 4.995 eV
Entropy at 298.15 K (vibrations below 60 cm^-1 counted as 60): 574.2 J/(mol K)
Rotational constants (GHz): 0.474, 0.254, 0.179

26
C[Si](C)(C)c1cc(Cl)c([N+](=O)[O-])c(Br)c1 C9H11BrClNO2Si
Si -1.4244 0.8142 -0.5539
H -0.3541 2.0634 -2.4154
H -0.3654 3.0283 -0.9349
C 2.5574 -0.2101 0.1743
C 2.4382 -1.3661 0.9312
C -2.3831 -0.3834 -1.6140
H -0.9168 -1.6354 1.0614
H -1.8724 1.9821 1.5833
C 0.0479 -1.2191 0.8027
C 1.4138 0.4429 -0.2684
H -2.6612 -1.2759 -1.0515
C -2.4259 1.2935 0.9442
O 4.1211 -2.8903 0.6493
Cl 4.1164 0.4071 -0.2098
C -0.9429 2.3238 -1.5349
H -3.3018 0.0762 -1.9818
C 1.1864 -1.8743 1.2485
H -2.6867 0.4195 1.5427
H -1.7964 -0.7021 -2.4761
N 3.6472 -2.0497 1.3941
H -3.3556 1.7815 0.6473
H 1.5364 1.3422 -0.8560
O 4.0792 -1.7210 2.4856
C 0.1436 -0.0504 0.0375
H -1.8381 2.8433 -1.8801
Br 1.0371 -3.4403 2.2745

## CS(=O)(=O)CBc1ccc(C#N)cc1, C9H10BNO2S

Harmonic vibrations (cm^-1): 18, 27, 43, 80, 120, 156, 179, 202, 241, 259, 296, 338, 397, 412, 433, 440, 474, 509, 550, 554, 650, 660, 695, 727, 748, 799, 834, 861, 861, 895, 972, 976, 986, 993, 999, 1040, 1078, 1127, 1135, 1168, 1199, 1202, 1226, 1302, 1320, 1338, 1354, 1368, 1424, 1439, 1463, 1465, 1541, 1590, 1652, 2281, 2610, 3061, 3064, 3122, 3170, 3180, 3188, 3192, 3211, 3212
Zero-point energy: 4.842 eV
Entropy at 298.15 K (vibrations below 60 cm^-1 counted as 60): 491.1 J/(mol K)
Rotational constants (GHz): 2.072, 0.235, 0.224

24
CS(=O)(=O)CBc1ccc(C#N)cc1 C9H10BNO2S
H 2.2804 -0.9468 1.0302
H 2.5267 -0.0963 3.3435
N 1.1087 2.1305 5.5980
C -0.8519 -2.1289 -3.3218
C 0.9973 1.7366 4.5147
O -2.7870 -0.4234 -3.0658
H 0.0284 -2.4910 -2.7995
H -0.0258 0.5473 -2.9183
C 1.7485 0.2803 2.6962
H -1.5561 -2.9408 -3.4874
S -1.7064 -0.9690 -2.3006
H -1.1115 1.1489 -1.6590
C 0.5978 0.3001 0.5504
H -0.5948 -1.6544 -4.2644
O -1.9711 -1.6015 -1.0355
C 1.6047 -0.1875 1.3993
B 0.4896 -0.2599 -0.8821
H -0.8393 2.4868 2.7431
C -0.1571 1.7451 2.3547
C -0.2774 1.2738 1.0576
C -0.5073 0.2973 -1.9715
H 1.2151 -1.1560 -1.1907
H -1.0740 1.6601 0.4373
C 0.8623 1.2489 3.1716

## COCc1ccc(O)[nH]1, C6H9NO2

Harmonic vibrations (cm^-1): 52, 80, 136, 204, 220, 226, 325, 362, 440, 463, 480, 622, 652, 680, 741, 754, 825, 937, 1000, 1002, 1024, 1058, 1132, 1176, 1186, 1212, 1226, 1275, 1306, 1321, 1391, 1449, 1476, 1494, 1499, 1517, 1546, 1585, 1650, 3002, 3015, 3064, 3085, 3142, 3245, 3259, 3675, 3868
Zero-point energy: 4.034 eV
Entropy at 298.15 K (vibrations below 60 cm^-1 counted as 60): 393.4 J/(mol K)
Rotational constants (GHz): 3.434, 1.006, 0.903

18
COCc1ccc(O)[nH]1 C6H9NO2
C 1.4391 0.9942 -0.0775
C -1.8142 -0.2050 1.0294
C -1.0656 0.8433 -0.7983
H 2.8477 -1.8901 -0.6786
O 2.2906 -0.1239 0.1215
H -3.3752 -0.9332 1.8054
H 0.0813 -0.3425 1.9216
H 1.7414 1.7137 0.6833
H 1.6101 1.4420 -1.0620
H 2.3894 -0.6589 -1.8771
H -3.2399 0.2948 -0.5513
C -2.2335 0.3042 -0.1709
H 1.1328 -1.4893 -0.9365
O -2.4498 -0.8482 2.0399
H -1.0203 1.3259 -1.7596
C -0.0020 0.6509 0.0414
C 2.1488 -1.0890 -0.9001
N -0.4809 0.0111 1.1693

## c1cc(CC[C@H]2CO2)ccn1, C9H11NO

Harmonic vibrations (cm^-1): 32, 42, 86, 141, 196, 286, 346, 386, 407, 483, 506, 597, 678, 749, 766, 789, 827, 858, 889, 905, 944, 982, 989, 1005, 1009, 1033, 1092, 1094, 1111, 1126, 1164, 1174, 1199, 1237, 1246, 1263, 1274, 1295, 1351, 1366, 1376, 1447, 1461, 1480, 1499, 1532, 1536, 1610, 1649, 3037, 3051, 3090, 3104, 3112, 3137, 3168, 3170, 3185, 3189, 3206
Zero-point energy: 5.019 eV
Entropy at 298.15 K (vibrations below 60 cm^-1 counted as 60): 410.9 J/(mol K)
Rotational constants (GHz): 2.479, 0.631, 0.573

22
c1cc(CC[C@H]2CO2)ccn1 C9H11NO
O 1.6478 2.1291 -0.7617
C 2.0957 2.5407 0.5346
C 0.9816 -0.9019 -0.5652
C -1.3592 -0.1577 -1.1646
H -2.9592 -2.3911 1.4451
H -0.5009 -2.4203 1.1796
H 1.3915 -1.9095 -0.4885
H 1.2306 -0.5180 -1.5547
H 2.7280 -0.0366 0.3564
H -3.4016 0.4023 -1.5258
H -0.9580 0.5046 -1.9204
C -1.1044 -1.7727 0.5566
C 1.6458 -0.0083 0.4898
C -0.5108 -0.9555 -0.4027
C -2.4848 -1.7584 0.7057
N -3.3039 -0.9957 -0.0237
H 3.1419 2.3466 0.7358
H 0.1314 1.5888 0.6033
H 1.7176 3.5002 0.8620
C -2.7302 -0.2131 -0.9404
C 1.1801 1.4134 0.3885
H 1.4210 -0.3869 1.4900

## COc1[nH]nc([C@H](N)S)c1C(C)=O, C7H11N3O2S

Harmonic vibrations (cm^-1): 53, 63, 96, 113, 156, 164, 174, 194, 228, 239, 285, 310, 335, 350, 377, 388, 410, 460, 503, 544, 592, 629, 672, 692, 701, 767, 802, 902, 942, 959, 1022, 1050, 1073, 1112, 1135, 1163, 1181, 1218, 1232, 1285, 1323, 1336, 1395, 1412, 1446, 1466, 1479, 1484, 1512, 1518, 1521, 1566, 1618, 1664, 1708, 2698, 3030, 3052, 3096, 3104, 3125, 3166, 3178, 3492, 3584, 3694
Zero-point energy: 5.098 eV
Entropy at 298.15 K (vibrations below 60 cm^-1 counted as 60): 485.4 J/(mol K)
Rotational constants (GHz): 1.120, 0.510, 0.403

24
COc1[nH]nc([C@H](N)S)c1C(C)=O C7H11N3O2S
H 1.6467 2.5690 3.0966
H 0.5375 -0.9851 -3.2782
C -0.1359 -0.0936 -0.0040
C 1.8160 2.2406 2.0784
C -1.3054 -0.6892 0.6301
H 1.7912 3.1019 1.4098
H -2.5269 -0.8270 2.3554
N -1.4724 -0.8371 -2.7975
H -0.7184 -3.0250 -1.0772
H -1.7495 -1.3816 -3.6032
H -2.0907 -1.0854 -2.0335
N 1.4733 0.3952 -1.5415
C 0.3792 -0.3051 -1.3228
H 2.7815 1.7374 2.0143
C 0.7663 0.8065 0.5535
O -2.0134 -1.4904 0.0333
H -0.7992 -0.5574 2.7088
S 0.1956 -2.9564 -2.0533
O 0.7564 1.3388 1.7785
C -0.1208 -1.1753 -2.4323
C -1.6277 -0.3021 2.0492
H 2.4918 1.6777 -0.3132
H -1.7741 0.7746 2.1252
N 1.6987 1.0689 -0.3761